**Reaction enthalpies from bond strengths (computed, gas phase, 298.15 K, bond dissociation enthalpies in kcal/mol, from a machine-learned potential, ±0.5 kcal/mol)**

N#CC1CCC(=O)C(C#N)C1 + chloromethane (CCl) -> acetonitrile (CC#N) + N#CC1CCC(=O)C(Cl)C1
Broken: C-C in N#CC1CCC(=O)C(C#N)C1 108.4, C-Cl in chloromethane (CCl) 83.6
Formed: C-C in acetonitrile (CC#N) 122.3, C-Cl in N#CC1CCC(=O)C(Cl)C1 74.7
ΔH = 192.0 - 197.0 = -5.0 kcal/mol

N#CC1CCC(=O)C(Cl)C1 + chlorine (ClCl) -> N#CC1CC(Cl)C(=O)CC1Cl + hydrogen chloride (Cl)
Broken: C-H in N#CC1CCC(=O)C(Cl)C1 100.0, Cl-Cl in chlorine (ClCl) 57.8
Formed: C-Cl in N#CC1CC(Cl)C(=O)CC1Cl 82.9, H-Cl in hydrogen chloride (Cl) 103.0
ΔH = 157.8 - 185.9 = -28.1 kcal/mol

N#CC1CCC(=O)C(N)C1 + hydrogen sulfide (S) -> NS + N#CC1CCC(=O)CC1
Broken: N-C in N#CC1CCC(=O)C(N)C1 79.9, S-H in hydrogen sulfide (S) 90.9
Formed: N-S in NS 66.6, C-H in N#CC1CCC(=O)CC1 92.5
ΔH = 170.8 - 159.1 = 11.7 kcal/mol

N#CC1CCC(=O)CC1 + hydrogen bromide (Br) -> O=C1CCC(Br)CC1 + hydrogen cyanide (C#N)
Broken: C-C in N#CC1CCC(=O)CC1 119.8, Br-H in hydrogen bromide (Br) 87.2
Formed: C-Br in O=C1CCC(Br)CC1 71.9, C-H in hydrogen cyanide (C#N) 126.3
ΔH = 207.0 - 198.2 = 8.8 kcal/mol